# Electron affinities of radicals, computed (gas phase, 298.15 K, from a machine-learned potential, ±0.03 eV)

| radical | anion | electron affinity (eV) |
| --- | --- | --- |
| COc1cccc(C(=O)[CH]C2CC2)c1 | COc1cccc(C(=O)[CH-]C2CC2)c1 | 1.932 |
| CC(C)(C)COC(=O)c1cccc(C[O])c1 | CC(C)(C)COC(=O)c1cccc(C[O-])c1 | 2.360 |